# Tautomeric equilibria, calculated (gas phase, 298.15 K, ±0.02 eV)

| tautomer A | tautomer B | ΔH (A to B) (eV) | ΔG (A to B) (eV) |
| --- | --- | --- | --- |
| COOCC=C(C)O | COOCCC(C)=O | -0.398 | -0.415 |
| C=C(O)CCOOC | COOCCC(C)=O | -0.515 | -0.524 |
| NCCOC(=O)C(O)=C(O)O | NCCOC(=O)C(O)C(=O)O | -0.548 | -0.529 |
| NCCOC(O)=C(O)C(=O)O | NCCOC(=O)C(O)C(=O)O | -0.652 | -0.626 |
| NCCOC(=O)C(=O)C(O)O | NCCOC(=O)C(O)C(=O)O | -0.893 | -0.843 |
| NCCOC(O)C(=O)C(=O)O | NCCOC(=O)C(O)C(=O)O | -0.922 | -0.862 |
| C=C(O)Oc1cc2cccc(CC)c2[nH]1 | CCc1cccc2cc(OC(C)=O)[nH]c12 | -1.150 | -1.167 |
| CS(=O)c1cc(O)[nH]c1O | CS(=O)C1CC(=O)NC1=O | -1.254 | -1.242 |
| CS(=O)C1=C(O)N=C(O)C1 | CS(=O)C1CC(=O)NC1=O | -1.180 | -1.199 |
| CS(=O)C1CC(O)=NC1=O | CS(=O)C1CC(=O)NC1=O | -0.646 | -0.652 |
| CS(=O)C1C=C(O)NC1=O | CS(=O)C1CC(=O)NC1=O | -0.955 | -0.946 |